# Calculated enthalpies of homolysis (isolated molecules, 298.15 K, ±1.8 kJ/mol)

## CCC(C)C=[N+]=[N-]

{"bond": "C-H", "radicals_formed": "[CH2]C(C=[N+]=[N-])CC + [H] (hydrogen atom)", "enthalpy_of_homolysis_kj_per_mol": 426}
{"bond": "C-H", "radicals_formed": "[CH2]CC(C)C=[N+]=[N-] + [H] (hydrogen atom)", "enthalpy_of_homolysis_kj_per_mol": 425}
{"bond": "C-H", "radicals_formed": "C[CH]C(C)C=[N+]=[N-] + [H] (hydrogen atom)", "enthalpy_of_homolysis_kj_per_mol": 416}
{"bond": "C-H", "radicals_formed": "CCC(C)[C]=[N+]=[N-] + [H] (hydrogen atom)", "enthalpy_of_homolysis_kj_per_mol": 400}
{"bond": "C-C", "radicals_formed": "[CH3] (methyl radical) + [CH2]C(C)C=[N+]=[N-]", "enthalpy_of_homolysis_kj_per_mol": 378}
{"bond": "C-C", "radicals_formed": "C[CH]CC + [CH]=[N+]=[N-]", "enthalpy_of_homolysis_kj_per_mol": 355}
{"bond": "C-H", "radicals_formed": "CC[C](C)C=[N+]=[N-] + [H] (hydrogen atom)", "enthalpy_of_homolysis_kj_per_mol": 300}
{"bond": "C-C", "radicals_formed": "CC[CH]C=[N+]=[N-] + [CH3] (methyl radical)", "enthalpy_of_homolysis_kj_per_mol": 265}
{"bond": "C-C", "radicals_formed": "[CH2]C (ethyl radical) + C[CH]C=[N+]=[N-]", "enthalpy_of_homolysis_kj_per_mol": 259}

## CCC(C)CCBr

{"bond": "C-H", "radicals_formed": "[CH2]C(CC)CCBr + [H] (hydrogen atom)", "enthalpy_of_homolysis_kj_per_mol": 424}
{"bond": "C-H", "radicals_formed": "[CH2]CC(C)CCBr + [H] (hydrogen atom)", "enthalpy_of_homolysis_kj_per_mol": 422}
{"bond": "C-H", "radicals_formed": "C[CH]C(C)CCBr + [H] (hydrogen atom)", "enthalpy_of_homolysis_kj_per_mol": 413}
{"bond": "C-H", "radicals_formed": "CCC(C)C[CH]Br + [H] (hydrogen atom)", "enthalpy_of_homolysis_kj_per_mol": 411}
{"bond": "C-H", "radicals_formed": "CC[C](C)CCBr + [H] (hydrogen atom)", "enthalpy_of_homolysis_kj_per_mol": 406}
{"bond": "C-H", "radicals_formed": "CCC(C)[CH]CBr + [H] (hydrogen atom)", "enthalpy_of_homolysis_kj_per_mol": 399}
{"bond": "C-C", "radicals_formed": "[CH2]C(C)CC + [CH2]Br", "enthalpy_of_homolysis_kj_per_mol": 376}
{"bond": "C-C", "radicals_formed": "[CH3] (methyl radical) + [CH2]C(C)CCBr", "enthalpy_of_homolysis_kj_per_mol": 373}
{"bond": "C-C", "radicals_formed": "CC[CH]CCBr + [CH3] (methyl radical)", "enthalpy_of_homolysis_kj_per_mol": 369}
{"bond": "C-C", "radicals_formed": "[CH2]C (ethyl radical) + C[CH]CCBr", "enthalpy_of_homolysis_kj_per_mol": 364}
{"bond": "C-C", "radicals_formed": "C[CH]CC + [CH2]CBr", "enthalpy_of_homolysis_kj_per_mol": 357}
{"bond": "C-Br", "radicals_formed": "[CH2]CC(C)CC + [Br] (bromine atom)", "enthalpy_of_homolysis_kj_per_mol": 299}

## CCC(C)CCC#N

{"bond": "C-C", "radicals_formed": "[CH2]CC(C)CC + [C]#N", "enthalpy_of_homolysis_kj_per_mol": 509}
{"bond": "C-H", "radicals_formed": "[CH2]C(CC)CCC#N + [H] (hydrogen atom)", "enthalpy_of_homolysis_kj_per_mol": 423}
{"bond": "C-H", "radicals_formed": "[CH2]CC(C)CCC#N + [H] (hydrogen atom)", "enthalpy_of_homolysis_kj_per_mol": 422}
{"bond": "C-H", "radicals_formed": "CCC(C)[CH]CC#N + [H] (hydrogen atom)", "enthalpy_of_homolysis_kj_per_mol": 417}
{"bond": "C-H", "radicals_formed": "C[CH]C(C)CCC#N + [H] (hydrogen atom)", "enthalpy_of_homolysis_kj_per_mol": 411}
{"bond": "C-H", "radicals_formed": "CC[C](C)CCC#N + [H] (hydrogen atom)", "enthalpy_of_homolysis_kj_per_mol": 406}
{"bond": "C-H", "radicals_formed": "CCC(C)C[CH]C#N + [H] (hydrogen atom)", "enthalpy_of_homolysis_kj_per_mol": 388}
{"bond": "C-C", "radicals_formed": "[CH3] (methyl radical) + [CH2]C(C)CCC#N", "enthalpy_of_homolysis_kj_per_mol": 372}
{"bond": "C-C", "radicals_formed": "C[CH]CC + [CH2]CC#N", "enthalpy_of_homolysis_kj_per_mol": 372}
{"bond": "C-C", "radicals_formed": "CC[CH]CCC#N + [CH3] (methyl radical)", "enthalpy_of_homolysis_kj_per_mol": 369}
{"bond": "C-C", "radicals_formed": "[CH2]C (ethyl radical) + C[CH]CCC#N", "enthalpy_of_homolysis_kj_per_mol": 364}
{"bond": "C-C", "radicals_formed": "[CH2]C(C)CC + [CH2]C#N", "enthalpy_of_homolysis_kj_per_mol": 349}